Conformers, computed (isolated molecules, atoms numbered as in the SMILES, hydrogens last, machine-learned potential, ±0.4 kJ/mol)

**O=C(N[C@@H]1CCC[C@@H]2CC[C@H]21)[C@@H](CF)Oc1snnc1C(F)(F)F**

conformer: shape, energy above the lowest (kJ/mol)
1: O1-C2-N3-C4 7°; C2-N3-C4-C5 -125°; O1-C2-C12-C13 84°; C2-C12-C13-F14 58°; C2-C12-O15-C16 65°; N3 on C4 equatorial; C9 on C8 equatorial; C10 on C11 equatorial, 0.0
2: O1-C2-N3-C4 4°; C2-N3-C4-C5 -155°; O1-C2-C12-C13 54°; C2-C12-C13-F14 -172°; C2-C12-O15-C16 133°; N3 on C4 equatorial; C9 on C8 equatorial; C10 on C11 equatorial, 0.7
3: O1-C2-N3-C4 3°; C2-N3-C4-C5 -139°; O1-C2-C12-C13 54°; C2-C12-C13-F14 -173°; C2-C12-O15-C16 135°; N3 on C4 equatorial; C9 on C8 equatorial; C10 on C11 equatorial, 1.1
4: O1-C2-N3-C4 3°; C2-N3-C4-C5 -163°; O1-C2-C12-C13 -124°; C2-C12-C13-F14 -72°; C2-C12-O15-C16 72°; N3 on C4 equatorial; C9 on C8 equatorial; C10 on C11 equatorial, 17.9

**O=C(N[C@@H]1CCC[C@@H]2CC[C@@H]2C1)c1ccccc1Cl**

1: O1-C2-N3-C4 6°; C2-N3-C4-C5 -158°; O1-C2-C13-C14 34°, 0.0
2: O1-C2-N3-C4 8°; C2-N3-C4-C5 -162°; O1-C2-C13-C14 39°, 0.9
3: O1-C2-N3-C4 4°; C2-N3-C4-C5 -157°; O1-C2-C13-C14 118°, 6.5
4: O1-C2-N3-C4 1°; C2-N3-C4-C5 -155°; O1-C2-C13-C14 -102°, 7.2
5: O1-C2-N3-C4 -5°; C2-N3-C4-C5 -77°; O1-C2-C13-C14 -119°, 8.0